**Calculated acidities (isolated molecules, 298.15 K, machine-learned potential, ±2 kJ/mol)**

**CCc1cc(C2CC2)n[nH]1**

ion formed,atom,deprotonation enthalpy (kJ/mol)
CCc1cc(C2CC2)n[n-]1,N,1478.8

**O=C(Br)C1CO1**

ion formed,atom,deprotonation enthalpy (kJ/mol)
O=C(Br)[C-]1CO1,C,1493.5

**OC(CS)C(O)C1CC1**

ion formed,atom,deprotonation enthalpy (kJ/mol)
OC(C[S-])C(O)C1CC1,S,1420.6
[O-]C(C(O)CS)C1CC1,O,1482.2

**CN(C)CC(C(=O)NCC(F)(F)F)C(C)(C)C**

ion formed,atom,deprotonation enthalpy (kJ/mol)
CN(C)CC(C(=O)[N-]CC(F)(F)F)C(C)(C)C,N,1451.5
CN(C)C[C-](C(=O)NCC(F)(F)F)C(C)(C)C,C,1522.2